Vibrations, computed (isolated molecules, harmonic)

[C-]#[N+]CC(C)=O, C4H5NO

Harmonic vibrations (cm^-1): 26, 148, 177, 255, 316, 466, 486, 518, 779, 852, 993, 1020, 1080, 1250, 1274, 1343, 1403, 1464, 1472, 1480, 1788, 2192, 3051, 3081, 3120, 3134, 3177
Zero-point energy: 2.253 eV
Entropy at 298.15 K (vibrations below 60 cm^-1 counted as 60): 339.1 J/(mol K)
Rotational constants (GHz): 8.209, 2.529, 1.981

C=C[C@@H](CC(=O)O)OC/C=C\c1ccco1, C12H14O4

Harmonic vibrations (cm^-1): 14, 19, 45, 50, 65, 87, 90, 127, 166, 201, 239, 273, 306, 327, 372, 406, 447, 480, 514, 574, 605, 608, 616, 674, 687, 708, 738, 748, 768, 825, 854, 881, 889, 901, 940, 942, 956, 982, 999, 1018, 1032, 1049, 1066, 1094, 1108, 1124, 1145, 1184, 1207, 1232, 1242, 1253, 1293, 1308, 1316, 1321, 1360, 1379, 1386, 1398, 1428, 1432, 1463, 1467, 1506, 1532, 1601, 1692, 1705, 1825, 3035, 3066, 3070, 3130, 3135, 3136, 3152, 3157, 3176, 3232, 3258, 3269, 3292, 3775
Zero-point energy: 6.582 eV
Entropy at 298.15 K (vibrations below 60 cm^-1 counted as 60): 535.6 J/(mol K)
Rotational constants (GHz): 1.130, 0.272, 0.250

O=C(Cl)[C@@H]1CO1, C3H3ClO2

Harmonic vibrations (cm^-1): 55, 229, 251, 351, 456, 676, 748, 858, 912, 960, 1060, 1105, 1167, 1176, 1272, 1407, 1521, 1856, 3122, 3191, 3228
Zero-point energy: 1.587 eV
Entropy at 298.15 K (vibrations below 60 cm^-1 counted as 60): 328.0 J/(mol K)
Rotational constants (GHz): 6.674, 1.863, 1.610